# Vibrations, calculated (gas phase, harmonic)

## C=CCO[C@@H](c1cccc(C)c1Br)[C@H]1C[C@@]2(NO)CCC[C@H]2[C@H]1Br, C19H25Br2NO2

Vibrational wavenumbers, cm⁻¹: 21, 33, 42, 46, 51, 57, 85, 87, 111, 121, 140, 147, 164, 167, 178, 201, 217, 230, 234, 256, 268, 284, 313, 327, 338, 349, 362, 383, 444, 465, 485, 507, 514, 542, 549, 557, 581, 594, 622, 640, 651, 691, 719, 741, 752, 790, 803, 851, 870, 891, 901, 912, 919, 929, 934, 940, 946, 963, 984, 992, 1011, 1016, 1022, 1025, 1031, 1033, 1043, 1063, 1078, 1082, 1093, 1112, 1124, 1129, 1159, 1164, 1178, 1187, 1191, 1209, 1229, 1244, 1265, 1271, 1273, 1280, 1286, 1298, 1306, 1312, 1319, 1330, 1331, 1347, 1351, 1357, 1359, 1367, 1373, 1404, 1412, 1421, 1446, 1456, 1484, 1488, 1490, 1494, 1495, 1495, 1503, 1508, 1521, 1626, 1631, 1696, 3008, 3035, 3037, 3043, 3051, 3054, 3058, 3068, 3069, 3078, 3097, 3110, 3111, 3119, 3126, 3131, 3133, 3148, 3161, 3177, 3188, 3204, 3249, 3471, 3838
Zero-point energy: 1077 kJ/mol
Entropy at 298.15 K (vibrations below 60 cm^-1 counted as 60): 693.0 J/(mol K)
Rotational constants (GHz): 0.261, 0.125, 0.118

## C=CCO[C@@H](c1cccc(C)c1Br)[C@H]1C[C@]2(NO)CCC[C@@H]2[C@@H]1Br, C19H25Br2NO2

Vibrational wavenumbers, cm⁻¹: 22, 32, 36, 43, 54, 64, 72, 98, 106, 116, 133, 145, 167, 172, 175, 184, 215, 234, 241, 249, 260, 272, 300, 320, 333, 351, 374, 389, 416, 472, 488, 509, 513, 537, 543, 554, 559, 592, 624, 660, 693, 714, 727, 755, 785, 805, 808, 830, 860, 881, 885, 909, 920, 927, 929, 942, 943, 961, 996, 1001, 1011, 1017, 1020, 1025, 1032, 1038, 1044, 1063, 1069, 1076, 1095, 1106, 1124, 1127, 1140, 1160, 1173, 1186, 1208, 1224, 1238, 1256, 1267, 1278, 1282, 1289, 1293, 1298, 1305, 1313, 1318, 1329, 1339, 1344, 1350, 1360, 1364, 1380, 1385, 1402, 1416, 1422, 1448, 1451, 1486, 1488, 1493, 1494, 1496, 1499, 1504, 1506, 1520, 1624, 1633, 1702, 3012, 3038, 3038, 3043, 3049, 3054, 3058, 3060, 3061, 3091, 3100, 3104, 3108, 3109, 3111, 3118, 3133, 3147, 3169, 3179, 3193, 3206, 3260, 3462, 3839
Zero-point energy: 1078 kJ/mol
Entropy at 298.15 K (vibrations below 60 cm^-1 counted as 60): 695.7 J/(mol K)
Rotational constants (GHz): 0.212, 0.129, 0.121

## N[C@@]12COCN[C@@H]1C[C@@H](O)CCC[C@H]2O, C10H20N2O3

Vibrational wavenumbers, cm⁻¹: 104, 115, 126, 172, 179, 212, 238, 260, 269, 285, 298, 308, 322, 342, 399, 416, 442, 450, 468, 477, 542, 554, 572, 584, 656, 706, 723, 786, 833, 846, 884, 912, 918, 934, 957, 974, 1000, 1012, 1020, 1047, 1074, 1080, 1084, 1111, 1114, 1141, 1150, 1160, 1174, 1186, 1206, 1237, 1248, 1256, 1278, 1282, 1303, 1321, 1329, 1342, 1347, 1371, 1374, 1388, 1401, 1408, 1411, 1416, 1433, 1443, 1452, 1473, 1484, 1494, 1496, 1499, 1525, 1528, 1661, 2916, 2997, 3003, 3018, 3032, 3040, 3057, 3059, 3072, 3079, 3088, 3095, 3115, 3117, 3156, 3492, 3539, 3570, 3719, 3843
Zero-point energy: 826 kJ/mol
Entropy at 298.15 K (vibrations below 60 cm^-1 counted as 60): 472.2 J/(mol K)
Rotational constants (GHz): 0.811, 0.582, 0.403

## C[C@@](Cl)(NN)c1cccnc1, C7H10ClN3

Vibrational wavenumbers, cm⁻¹: 32, 103, 165, 197, 247, 264, 280, 291, 313, 346, 401, 409, 495, 522, 610, 619, 656, 728, 752, 788, 823, 954, 962, 983, 1010, 1012, 1040, 1058, 1082, 1108, 1143, 1178, 1218, 1238, 1263, 1308, 1348, 1360, 1412, 1444, 1487, 1491, 1511, 1527, 1618, 1637, 1684, 3049, 3132, 3153, 3179, 3181, 3204, 3219, 3439, 3556, 3568
Zero-point energy: 447 kJ/mol
Entropy at 298.15 K (vibrations below 60 cm^-1 counted as 60): 417.2 J/(mol K)
Rotational constants (GHz): 1.598, 0.721, 0.628

## CC(C)(C)/C(CC(=O)O)=N/O, C7H13NO3

Vibrational wavenumbers, cm⁻¹: 56, 73, 98, 190, 204, 232, 250, 272, 282, 301, 337, 347, 367, 408, 450, 462, 485, 565, 587, 622, 701, 760, 812, 883, 902, 923, 951, 960, 968, 971, 1050, 1053, 1126, 1193, 1245, 1259, 1287, 1300, 1324, 1385, 1404, 1409, 1431, 1437, 1480, 1487, 1491, 1492, 1510, 1516, 1528, 1689, 1838, 3035, 3036, 3044, 3076, 3112, 3114, 3118, 3121, 3123, 3133, 3168, 3611, 3840
Zero-point energy: 532 kJ/mol
Entropy at 298.15 K (vibrations below 60 cm^-1 counted as 60): 444.1 J/(mol K)
Rotational constants (GHz): 1.484, 0.883, 0.671

## CC(C)(C)/C(CC(=O)O)=N\O, C7H13NO3

Vibrational wavenumbers, cm⁻¹: 37, 69, 87, 136, 200, 238, 245, 263, 294, 316, 324, 348, 386, 388, 412, 429, 438, 523, 608, 638, 652, 670, 764, 869, 892, 932, 954, 958, 970, 1016, 1055, 1059, 1157, 1174, 1231, 1245, 1256, 1298, 1327, 1385, 1398, 1403, 1419, 1431, 1455, 1486, 1500, 1503, 1508, 1521, 1536, 1690, 1818, 3034, 3038, 3041, 3076, 3100, 3110, 3118, 3124, 3127, 3158, 3163, 3772, 3841
Zero-point energy: 530 kJ/mol
Entropy at 298.15 K (vibrations below 60 cm^-1 counted as 60): 450.6 J/(mol K)
Rotational constants (GHz): 1.637, 0.785, 0.675